## Bond lengths and angles, calculated (isolated molecules, atoms numbered as in the SMILES, hydrogens last)

### C[C@H](CC(C)(C)C)c1ccccc1

{"bond": "C1-C2", "length_angstrom": 1.531}
{"bond": "C2-C3", "length_angstrom": 1.534}
{"bond": "C3-C4", "length_angstrom": 1.539}
{"bond": "C4-C5", "length_angstrom": 1.530}
{"bond": "C4-C6", "length_angstrom": 1.529}
{"bond": "C4-C7", "length_angstrom": 1.527}
{"bond": "C2-C8", "length_angstrom": 1.511}
{"bond": "C8:C9", "length_angstrom": 1.397}
{"bond": "C9:C10", "length_angstrom": 1.389}
{"bond": "C10:C11", "length_angstrom": 1.392}
{"bond": "C11:C12", "length_angstrom": 1.389}
{"bond": "C12:C13", "length_angstrom": 1.392}
{"bond": "C13:C8", "length_angstrom": 1.393}
{"bond": "C1-H14", "length_angstrom": 1.091}
{"bond": "C1-H15", "length_angstrom": 1.089}
{"bond": "C1-H16", "length_angstrom": 1.090}
{"bond": "C2-H17", "length_angstrom": 1.093}
{"bond": "C3-H18", "length_angstrom": 1.095}
{"bond": "C3-H19", "length_angstrom": 1.095}
{"bond": "C5-H20", "length_angstrom": 1.091}
{"bond": "C5-H21", "length_angstrom": 1.091}
{"bond": "C5-H22", "length_angstrom": 1.091}
{"bond": "C6-H23", "length_angstrom": 1.088}
{"bond": "C6-H24", "length_angstrom": 1.092}
{"bond": "C6-H25", "length_angstrom": 1.091}
{"bond": "C7-H26", "length_angstrom": 1.092}
{"bond": "C7-H27", "length_angstrom": 1.091}
{"bond": "C7-H28", "length_angstrom": 1.090}
{"bond": "C9-H29", "length_angstrom": 1.083}
{"bond": "C10-H30", "length_angstrom": 1.081}
{"bond": "C11-H31", "length_angstrom": 1.081}
{"bond": "C12-H32", "length_angstrom": 1.081}
{"bond": "C13-H33", "length_angstrom": 1.083}

{"angle": "C1-C2-C3", "value_degrees": 109.3}
{"angle": "C1-C2-C8", "value_degrees": 109.9}
{"angle": "C3-C2-C8", "value_degrees": 114.2}
{"angle": "C2-C3-C4", "value_degrees": 119.0}
{"angle": "C3-C4-C5", "value_degrees": 106.9}
{"angle": "C3-C4-C6", "value_degrees": 112.5}
{"angle": "C3-C4-C7", "value_degrees": 110.9}
{"angle": "C5-C4-C6", "value_degrees": 108.1}
{"angle": "C5-C4-C7", "value_degrees": 108.8}
{"angle": "C6-C4-C7", "value_degrees": 109.4}
{"angle": "C2-C8-C9", "value_degrees": 121.0}
{"angle": "C2-C8-C13", "value_degrees": 120.7}
{"angle": "C9-C8-C13", "value_degrees": 118.3}
{"angle": "C8-C9-C10", "value_degrees": 120.9}

### O=CCOC(=O)c1c(Cl)cccc1/C=N\O

{"bond": "O1=C2", "length_angstrom": 1.203}
{"bond": "C2-C3", "length_angstrom": 1.509}
{"bond": "C3-O4", "length_angstrom": 1.416}
{"bond": "O4-C5", "length_angstrom": 1.347}
{"bond": "C5=O6", "length_angstrom": 1.200}
{"bond": "C5-C7", "length_angstrom": 1.495}
{"bond": "C7:C8", "length_angstrom": 1.390}
{"bond": "C8-Cl9", "length_angstrom": 1.731}
{"bond": "C8:C10", "length_angstrom": 1.387}
{"bond": "C10:C11", "length_angstrom": 1.388}
{"bond": "C11:C12", "length_angstrom": 1.388}
{"bond": "C12:C13", "length_angstrom": 1.398}
{"bond": "C13-C14", "length_angstrom": 1.474}
{"bond": "C14=N15", "length_angstrom": 1.281}
{"bond": "N15-O16", "length_angstrom": 1.398}
{"bond": "C13:C7", "length_angstrom": 1.405}
{"bond": "C2-H17", "length_angstrom": 1.104}
{"bond": "C3-H18", "length_angstrom": 1.091}
{"bond": "C3-H19", "length_angstrom": 1.089}
{"bond": "C10-H20", "length_angstrom": 1.080}
{"bond": "C11-H21", "length_angstrom": 1.080}
{"bond": "C12-H22", "length_angstrom": 1.076}
{"bond": "C14-H23", "length_angstrom": 1.084}
{"bond": "O16-H24", "length_angstrom": 0.960}

{"angle": "O1-C2-C3", "value_degrees": 124.0}
{"angle": "C2-C3-O4", "value_degrees": 112.1}
{"angle": "C3-O4-C5", "value_degrees": 114.1}
{"angle": "O4-C5-O6", "value_degrees": 123.9}
{"angle": "O4-C5-C7", "value_degrees": 111.1}
{"angle": "O6-C5-C7", "value_degrees": 125.0}
{"angle": "C5-C7-C8", "value_degrees": 119.5}
{"angle": "C5-C7-C13", "value_degrees": 120.4}
{"angle": "C8-C7-C13", "value_degrees": 120.0}
{"angle": "C7-C8-Cl9", "value_degrees": 119.8}
{"angle": "C7-C8-C10", "value_degrees": 121.2}
{"angle": "Cl9-C8-C10", "value_degrees": 119.0}
{"angle": "C8-C10-C11", "value_degrees": 118.8}
{"angle": "C10-C11-C12", "value_degrees": 120.9}